## Computed tautomeric equilibria (gas phase, 298.15 K, ±0.7 kcal/mol)

tautomer A: tautomer B | ΔH (A to B) (kcal/mol) | ΔG (A to B) (kcal/mol) | B at equilibrium (%)
- COC1=CC=CC(=Cc2ccccc2)N1: COc1cccc(Cc2ccccc2)n1 | -21.5 | -21.4 | >99